Computed electron affinities of radicals (gas phase, 298.15 K, ±2 kJ/mol)

radical: anion | electron affinity (kJ/mol)
- C=Cc1cc(NC)cc(C[NH])c1C(F)(F)F: C=Cc1cc(NC)cc(C[NH-])c1C(F)(F)F | 116
- CC(C)(C=O)C[NH]: CC(C)(C=O)C[NH-] | 121
- [CH2]C(=O)NC(F)COC: [CH2-]C(=O)NC(F)COC | 175
- [CH2]C(=O)c1cccc(C=CCCC)c1: [CH2-]C(=O)c1cccc(C=CCCC)c1 | 203
- C=Cc1cc([N]C)cc(CN)c1C(F)(F)F: C=Cc1cc([N-]C)cc(CN)c1C(F)(F)F | 226
- CNC(=O)[N][SiH3]: CNC(=O)[N-][SiH3] | 296
- CCNC(=S)[N]Br: CCNC(=S)[N-]Br | 296
- COCC(F)[N]C(C)=O: COCC(F)[N-]C(C)=O | 300
- CC[N]C(=S)NBr: CC[N-]C(=S)NBr | 316